**Calculated conformers (gas phase, atoms numbered as in the SMILES, hydrogens last, ±0.1 kcal/mol)**

**CC(=O)[C@@H]1N[C@@H]1N(C)C**

conformer: shape, relative energy (kcal/mol)
1: C1-C2-C4-N5 -176°; N5-C6-N7-C8 77°; hydrogen bond N5-H···O3 2.26 Å, 0.00
2: C1-C2-C4-N5 2°; N5-C6-N7-C8 -156°, 0.86

**CC(=O)[C@@H]1N[C@H]1N(C)C**

1: C1-C2-C4-N5 -166°; N5-C6-N7-C8 33°, 0.00
2: C1-C2-C4-N5 -164°; N5-C6-N7-C8 162°; hydrogen bond N5-H···O3 2.29 Å, 0.16
3: C1-C2-C4-N5 -167°; N5-C6-N7-C8 41°; hydrogen bond N5-H···O3 2.28 Å, 0.99
4: C1-C2-C4-N5 21°; N5-C6-N7-C8 154°, 2.04

**C=C[C@@H]1C[C@@H]([C@@H](O)c2cccc(Cc3nnc(O)o3)c2)[C@@H]1C**

1: C1-C2-C3-C4 -135°; C4-C5-C6-O7 51°; C5-C6-O7-H31 179°; C5-C6-C8-C9 84°; C11-C12-C13-C14 121°, 0.00
2: C1-C2-C3-C4 -134°; C4-C5-C6-O7 49°; C5-C6-O7-H31 -179°; C5-C6-C8-C9 -97°; C11-C12-C13-C14 -76°, 0.11
3: C1-C2-C3-C4 -2°; C4-C5-C6-O7 177°; C5-C6-O7-H31 174°; C5-C6-C8-C9 128°; C11-C12-C13-C14 -116°, 0.47
4: C1-C2-C3-C4 -134°; C4-C5-C6-O7 49°; C5-C6-O7-H31 -64°; C5-C6-C8-C9 73°; C11-C12-C13-C14 72°, 0.79
5: C1-C2-C3-C4 -9°; C4-C5-C6-O7 45°; C5-C6-O7-H31 77°; C5-C6-C8-C9 -166°; C11-C12-C13-C14 135°, 1.54

**C=C[C@@H]1C[C@H]([C@@H](O)c2cccc(Cc3nnc(O)o3)c2)[C@@H]1C**

1: C1-C2-C3-C4 -7°; C4-C5-C6-O7 62°; C5-C6-O7-H31 176°; C5-C6-C8-C9 -65°; C11-C12-C13-C14 -56°, 0.00
2: C1-C2-C3-C4 -129°; C4-C5-C6-O7 -49°; C5-C6-O7-H31 173°; C5-C6-C8-C9 98°; C11-C12-C13-C14 -143°, 0.30
3: C1-C2-C3-C4 -128°; C4-C5-C6-O7 -46°; C5-C6-O7-H31 176°; C5-C6-C8-C9 92°; C11-C12-C13-C14 75°, 0.70
4: C1-C2-C3-C4 -129°; C4-C5-C6-O7 64°; C5-C6-O7-H31 -50°; C5-C6-C8-C9 -67°; C11-C12-C13-C14 -120°, 0.71
5: C1-C2-C3-C4 -7°; C4-C5-C6-O7 65°; C5-C6-O7-H31 71°; C5-C6-C8-C9 156°; C11-C12-C13-C14 116°, 0.81

**CC/C(=C/N)C1CC1**

1: C1-C2-C3-C4 116°; C3-C4-N5-H15 -20°; C2-C3-C6-C7 -121°, 0.00
2: C1-C2-C3-C4 -3°; C3-C4-N5-H15 -19°; C2-C3-C6-C7 -54°, 0.73
3: C1-C2-C3-C4 88°; C3-C4-N5-H15 22°; C2-C3-C6-C7 44°, 2.00
4: C1-C2-C3-C4 109°; C3-C4-N5-H15 -25°; C2-C3-C6-C7 145°, 3.90
5: C1-C2-C3-C4 -1°; C3-C4-N5-H15 -28°; C2-C3-C6-C7 148°, 4.45

**CNC1(C(F)F)CCCC1**

1: C1-N2-C3-C4 174°; N2-C3-C4-F5 176°, 0.00
2: C1-N2-C3-C4 -58°; N2-C3-C4-F5 70°, 0.52
3: C1-N2-C3-C4 -64°; N2-C3-C4-F5 -47°, 1.60
4: C1-N2-C3-C4 64°; N2-C3-C4-F5 -69°, 1.64
5: C1-N2-C3-C4 -176°; N2-C3-C4-F5 180°, 2.19